# Calculated geometry and vibrations (gas phase, Å, at the energy minimum)

## COC(=O)C1=C[C@H](c2ccc(F)cc2)C1, C12H11FO2

26
C12H11FO2
H 1.848 0.539 -0.980
O 0.227 2.048 -2.971
C -0.794 1.319 0.616
H 1.331 -0.530 3.363
H -0.567 -1.521 -0.340
C 0.857 -1.256 2.715
H 0.605 2.537 -4.887
H 1.068 -2.887 4.122
H 1.128 1.128 1.729
O -1.742 2.647 -2.056
H -1.680 0.688 0.654
C -0.167 1.465 -0.748
C 0.107 -3.480 2.311
C -0.210 -1.811 0.640
H -0.832 -3.871 0.432
C -0.212 2.663 -4.187
H -0.422 3.717 -4.023
C 0.716 -2.570 3.152
H -1.112 2.175 -4.553
C 0.959 0.807 -0.428
C -0.362 -3.126 1.058
H -0.981 2.246 1.156
C -0.662 2.116 -1.967
F -0.035 -4.752 2.721
C 0.533 0.566 1.009
C 0.398 -0.859 1.461

Harmonic vibrations (cm^-1): 25, 37, 44, 107, 124, 126, 159, 220, 233, 262, 319, 355, 409, 414, 424, 441, 516, 543, 560, 642, 693, 733, 777, 807, 831, 837, 849, 886, 925, 934, 955, 967, 978, 1012, 1020, 1034, 1106, 1112, 1160, 1177, 1185, 1191, 1207, 1220, 1225, 1261, 1266, 1300, 1321, 1359, 1370, 1450, 1480, 1482, 1496, 1509, 1552, 1642, 1653, 1660, 1780, 3065, 3066, 3070, 3128, 3146, 3178, 3180, 3180, 3211, 3215, 3215
Zero-point energy: 127.3 kcal/mol
Entropy at 298.15 K (vibrations below 60 cm^-1 counted as 60): 487.3 J/(mol K)
Rotational constants (GHz): 1.815, 0.228, 0.218

## COC(=O)C1=CCC1, C6H8O2

16
C6H8O2
C -0.086 3.088 -0.118
C 0.050 -0.549 -0.019
H 0.121 -3.045 1.365
C 0.595 -1.873 -0.495
C -0.373 -2.507 0.558
O -0.358 1.732 0.247
O 1.169 1.107 -1.285
H -1.158 -3.134 0.139
H -0.304 3.248 -1.171
H 1.654 -2.036 -0.302
C -0.784 -1.088 0.886
C 0.361 0.823 -0.433
H 0.375 -2.122 -1.532
H -0.735 3.693 0.504
H -1.484 -0.663 1.589
H 0.958 3.327 0.068

Harmonic vibrations (cm^-1): 70, 113, 142, 158, 210, 319, 358, 401, 519, 702, 806, 815, 885, 897, 928, 944, 1016, 1042, 1100, 1162, 1177, 1185, 1209, 1221, 1229, 1276, 1371, 1470, 1480, 1491, 1496, 1509, 1650, 1780, 3064, 3065, 3075, 3115, 3132, 3145, 3178, 3215
Zero-point energy: 81.7 kcal/mol
Entropy at 298.15 K (vibrations below 60 cm^-1 counted as 60): 371.8 J/(mol K)
Rotational constants (GHz): 5.467, 1.271, 1.051

## COC(=O)[C@H]1C=C(C#N)C1, C7H7NO2

17
C7H7NO2
C 0.697 0.161 0.417
O -0.206 1.595 -1.194
C -0.363 0.053 1.500
C -0.791 1.837 -2.482
N -0.788 -2.849 3.655
O 0.007 -0.564 -1.780
H -1.014 2.897 -2.504
H -1.122 0.736 1.847
H 1.443 0.933 0.604
C -0.442 -2.094 2.847
C 0.146 0.320 -0.975
H -0.089 1.574 -3.268
C 1.120 -1.282 0.819
H -1.697 1.249 -2.599
H 2.125 -1.361 1.227
C 0.011 -1.188 1.850
H 0.964 -2.017 0.035

Harmonic vibrations (cm^-1): 25, 60, 130, 153, 165, 203, 230, 326, 365, 416, 517, 543, 589, 654, 765, 834, 882, 933, 965, 978, 1038, 1060, 1128, 1183, 1186, 1207, 1215, 1219, 1239, 1277, 1372, 1478, 1480, 1497, 1508, 1639, 1798, 2274, 3069, 3086, 3093, 3152, 3154, 3185, 3228
Zero-point energy: 80.8 kcal/mol
Entropy at 298.15 K (vibrations below 60 cm^-1 counted as 60): 410.5 J/(mol K)
Rotational constants (GHz): 4.192, 0.624, 0.603

## COC(=O)[C@H]1C=C(Oc2ccccc2)C1, C12H12O3

27
C12H12O3
H -0.548 4.426 -3.290
H 0.845 -3.958 3.463
C 1.678 -1.372 -0.262
H 2.277 -1.271 0.642
O 0.186 -3.867 1.495
O -0.097 -1.795 2.312
C -0.540 3.842 -2.381
C -1.418 4.149 -1.347
H -2.075 3.632 0.631
C 0.295 -2.093 -0.048
H 0.120 -5.432 2.761
C 0.050 -4.354 2.835
C 0.835 -0.183 -0.603
H 0.132 -2.930 -0.723
C 0.094 -2.531 1.377
C -0.511 2.335 -0.035
H -1.382 -0.464 -0.472
C -1.400 3.394 -0.178
H 1.039 2.523 -3.043
O 1.295 1.027 -0.972
H -2.111 4.972 -1.449
H -0.909 -4.056 3.249
H -0.482 1.746 0.870
C 0.351 2.038 -1.083
H 2.279 -1.782 -1.071
C -0.353 -0.777 -0.424
C 0.349 2.781 -2.254

Harmonic vibrations (cm^-1): 9, 28, 30, 76, 107, 139, 160, 229, 232, 274, 334, 357, 375, 414, 419, 476, 507, 604, 621, 692, 702, 732, 766, 791, 801, 839, 848, 856, 926, 943, 969, 986, 1002, 1005, 1020, 1028, 1044, 1069, 1095, 1116, 1171, 1182, 1185, 1194, 1199, 1213, 1223, 1236, 1270, 1317, 1349, 1354, 1384, 1478, 1479, 1490, 1496, 1508, 1529, 1640, 1647, 1688, 1792, 3065, 3070, 3104, 3130, 3146, 3179, 3186, 3194, 3204, 3210, 3215, 3244
Zero-point energy: 135.2 kcal/mol
Entropy at 298.15 K (vibrations below 60 cm^-1 counted as 60): 488.4 J/(mol K)
Rotational constants (GHz): 1.862, 0.255, 0.235

## COC(=O)[C@H]1C=C(SC)C1, C7H10O2S

20
C7H10O2S
H 1.999 -1.234 -1.608
C 0.709 0.184 0.539
C -0.954 0.432 -1.364
H -2.938 1.677 -2.565
C 1.220 -1.058 0.454
C 1.067 -1.155 -1.051
O -1.686 -0.453 -1.727
C -2.729 1.940 -1.532
H 0.350 -1.894 -1.398
C 0.487 0.285 -0.965
C 1.677 -1.259 3.079
H 1.082 1.053 -1.460
S 1.871 -2.208 1.564
O -1.350 1.710 -1.228
H 0.624 -1.061 3.267
H 2.084 -1.858 3.889
H -2.891 2.999 -1.365
H -3.364 1.346 -0.879
H 2.226 -0.323 3.008
H 0.517 0.876 1.344

Harmonic vibrations (cm^-1): 29, 56, 87, 137, 154, 164, 184, 212, 291, 306, 362, 422, 444, 532, 643, 743, 747, 809, 854, 909, 954, 971, 978, 992, 1036, 1060, 1122, 1156, 1186, 1192, 1207, 1214, 1232, 1273, 1355, 1374, 1474, 1476, 1479, 1490, 1496, 1509, 1602, 1794, 3047, 3064, 3075, 3079, 3136, 3143, 3145, 3157, 3177, 3221
Zero-point energy: 100.0 kcal/mol
Entropy at 298.15 K (vibrations below 60 cm^-1 counted as 60): 440.1 J/(mol K)
Rotational constants (GHz): 2.950, 0.513, 0.479